Enthalpies of isomers of C9H6ClF3O, calculated (isolated molecules, 298.15 K, from a machine-learned potential, ±0.2 kcal/mol):

isomer: relative enthalpy (kcal/mol)
FC(F)(F)Oc1cccc(/C=C/Cl)c1: 0.0
FC(F)(F)Oc1cccc(/C=C\Cl)c1: 0.8